**Computed electron affinities of radicals (gas phase, 298.15 K, from a machine-learned potential, ±0.5 kcal/mol)**

radical: anion; electron affinity (kcal/mol)
CC(C)CCCC[NH]: CC(C)CCCC[NH-]; 17.4
CC[CH]C(=O)OC: CC[CH-]C(=O)OC; 35.4
CC(C)CC[CH]C(=O)O: CC(C)CC[CH-]C(=O)O; 38.7
CC(C)CC[CH]S(C)(=O)=O: CC(C)CC[CH-]S(C)(=O)=O; 46.5
CC(C)CCC[S]: CC(C)CCC[S-]; 47.6
CC(C)CC[CH]C(=O)N=[N+]=[N-]: CC(C)CC[CH-]C(=O)N=[N+]=[N-]; 50.8
[CH2]S(=O)(=O)CCCC(C)C: [CH2-]S(=O)(=O)CCCC(C)C; 51.5
CC(C)CCCC([O])=O: CC(C)CCCC(=O)[O-]; 78.7